# Computed geometry (gas phase, Å, at the energy minimum)

20
C9H9FO
H -1.1005 2.0476 1.1104
C 0.5466 -0.3123 -0.0617
H -2.1960 1.5811 2.4451
H 1.2449 -0.8119 1.9164
H -0.5565 2.2045 2.7688
H 1.0878 0.9840 -3.1418
C 0.7315 -0.0003 1.4023
H 1.4454 1.5060 -0.7514
C 0.9610 0.5853 -1.0400
C 0.7598 0.2861 -2.3847
H -0.7591 -2.7221 -2.0535
C -0.2767 -1.7968 -1.7725
O -1.2241 -0.7656 2.4865
C -1.1673 1.5982 2.1012
C -0.6300 0.1988 2.0638
C -0.0749 -1.5056 -0.4303
H -0.4067 -2.1949 0.3345
H -0.0151 -1.1302 -3.7976
C 0.1412 -0.9014 -2.7532
F 1.4887 1.1493 1.5576

Structure: CC(=O)[C@H](F)c1ccccc1

24
C10H9F3O2
C 0.1189 0.0424 1.8740
O 1.3312 -1.2590 0.1882
H -2.4894 0.0624 0.4635
H -3.5333 1.4675 -1.2775
F 0.9791 -3.4486 0.3606
C -1.9114 0.3904 -0.3900
H 2.1924 0.2485 2.3136
C -1.7428 1.6177 -2.4559
F 2.9759 -2.6423 0.3412
O -0.8190 0.0469 2.6354
F 1.7127 -2.3839 2.0713
C 1.7367 -2.4148 0.7323
C -2.4939 1.1861 -1.3665
H 1.5954 1.3929 1.1232
C -0.5714 0.0172 -0.4994
H -2.1976 2.2352 -3.2172
H 0.1799 1.5795 -3.4068
H 1.2171 0.1593 -1.6753
H 1.1725 1.6035 2.8487
C 1.3471 0.8850 2.0548
C 0.1818 0.4514 -1.5856
C -0.4081 1.2491 -2.5625
H -0.6053 -1.6713 0.8244
C 0.0315 -0.8150 0.6057

Structure: CC(=O)[C@H](OC(F)(F)F)c1ccccc1